# Reaction thermochemistry, calculated (isolated molecules, 298.15 K, ±3 kJ/mol)

| reaction | type | reaction enthalpy (kJ/mol) | Gibbs energy of reaction (kJ/mol) | log10 K |
| --- | --- | --- | --- | --- |
| CC(=O)Oc1cccnc1Cl + ClCl = CC(=O)Oc1ccc(Cl)nc1Cl + Cl | chlorination of the aromatic ring | -123 | -120 | 21.1 |
| CC(=O)Oc1cccnc1Cl + ClCl = CC(=O)Oc1cc(Cl)cnc1Cl + Cl | chlorination of the aromatic ring | -115 | -113 | 19.7 |
| CC(=O)Oc1cccnc1Cl + O = CC(=O)O + Oc1cccnc1Cl | hydrolysis of the C(=O)-O bond | -22 | -26 | 4.6 |
| CC(=O)Oc1cccnc1Cl + O[N+](=O)[O-] = CC(=O)Oc1c([N+](=O)[O-])ccnc1Cl + O | nitration of the aromatic ring with nitric acid | -96 | -89 | 15.6 |
| CC(=O)Oc1cccnc1Cl + O[N+](=O)[O-] = CC(=O)Oc1ccc([N+](=O)[O-])nc1Cl + O | nitration of the aromatic ring with nitric acid | -112 | -106 | 18.6 |
| CC(=O)Oc1cccnc1Cl + C = CC + O=COc1cccnc1Cl | exchange of groups with methane | 46 | 45 | -7.8 |
| CC(=O)Oc1cccnc1Cl + ClCl = O=C(CCl)Oc1cccnc1Cl + Cl | chlorination of a saturated carbon | -93 | -90 | 15.7 |
| C=CSC(C=C)c1ccc(N)cc1 + C = C=CCSC=C + Cc1ccc(N)cc1 | exchange of groups with methane | 18 | 4 | -0.8 |
| C=CSC(C=C)c1ccc(N)cc1 + C = C=C + C=CSC(C)c1ccc(N)cc1 | exchange of groups with methane | 19 | 15 | -2.7 |
| C=CSC(C=C)c1ccc(N)cc1 + Cl = C=CC(SC(C)Cl)c1ccc(N)cc1 | addition of hydrogen chloride to the C=C bond | -72 | -25 | 4.3 |
| C=CSC(C=C)c1ccc(N)cc1 + OO = C=CC(c1ccc(N)cc1)S(=O)C=C + O | oxidation of the sulfur atom with hydrogen peroxide | -217 | -208 | 36.5 |
| C=CSC(C=C)c1ccc(N)cc1 + C=CC=C = C=CC(SC1CC=CCC1)c1ccc(N)cc1 | Diels-Alder reaction with 1,3-butadiene | -167 | -103 | 18.1 |
| C=CSC(C=C)c1ccc(N)cc1 + C=CC=C = C=CSC(c1ccc(N)cc1)C1CC=CCC1 | Diels-Alder reaction with 1,3-butadiene | -169 | -106 | 18.6 |
| C=CSC(C=C)c1ccc(N)cc1 + BrBr = C=CSC(c1ccc(N)cc1)C(Br)CBr | addition of bromine to the C=C bond | -122 | -71 | 12.4 |
| C=CSC(C=C)c1ccc(N)cc1 + Br = C=CSC(CCBr)c1ccc(N)cc1 | addition of hydrogen bromide to the C=C bond | -76 | -29 | 5.1 |
| NC(=O)C(F)Cl + O = N + O=C(O)C(F)Cl | hydrolysis of the C(=O)-N bond | 23 | 23 | -4.1 |
| NC(=O)C(F)Cl + O = NC(=O)C(O)F + Cl | exchange of chlorine for hydroxyl | -25 | -21 | 3.8 |
| NC(=O)C(F)Cl + ClCl = NC(=O)C(F)(Cl)Cl + Cl | chlorination of a saturated carbon | -102 | -98 | 17.2 |
| NC(=O)C(F)Cl + C = CC(N)=O + FCCl | exchange of groups with methane | 9 | -4 | 0.7 |
| NC(=O)C(F)Cl + C = CC(F)Cl + NC=O | exchange of groups with methane | 8 | -1 | 0.1 |